Conformers, computed (isolated molecules, atoms numbered as in the SMILES, hydrogens last, from a machine-learned potential, ±0.1 kcal/mol)

CC1(O[C@H](CN)[C@H](c2cn[nH]c2)[C@H](O)OC#N)CCOCC1

conformer: shape | ΔE (kcal/mol)
- 1: C1-C2-O3-C4 -55°; C2-O3-C4-C5 -133°; O3-C4-C5-N6 70°; C4-C5-N6-H29 173°; O3-C4-C7-C8 -173°; C1 on C2 axial; O3 on C2 equatorial | 0.00
- 2: C1-C2-O3-C4 169°; C2-O3-C4-C5 -97°; O3-C4-C5-N6 -40°; C4-C5-N6-H29 51°; O3-C4-C7-C8 59°; C1 on C2 axial; O3 on C2 equatorial | 0.54
- 3: C1-C2-O3-C4 -66°; C2-O3-C4-C5 -102°; O3-C4-C5-N6 141°; C4-C5-N6-H29 67°; O3-C4-C7-C8 -62°; C1 on C2 axial; O3 on C2 equatorial | 0.92
- 4: C1-C2-O3-C4 60°; C2-O3-C4-C5 -103°; O3-C4-C5-N6 175°; C4-C5-N6-H29 -81°; O3-C4-C7-C8 60°; C1 on C2 axial; O3 on C2 equatorial | 2.16
- 5: C1-C2-O3-C4 -64°; C2-O3-C4-C5 -113°; O3-C4-C5-N6 -38°; C4-C5-N6-H29 -72°; O3-C4-C7-C8 -171°; C1 on C2 axial; O3 on C2 equatorial; hydrogen bond N6-H···O15 2.24 Å | 2.54

CC1(O[C@H](CN)[C@H](c2cn[nH]c2)[C@@H](O)OC#N)CCOCC1

- 1: C1-C2-O3-C4 60°; C2-O3-C4-C5 -106°; O3-C4-C5-N6 169°; C4-C5-N6-H29 -60°; O3-C4-C7-C8 -51°; C1 on C2 axial; O3 on C2 equatorial; hydrogen bond O14-H···N6 1.70 Å | 0.00
- 2: C1-C2-O3-C4 66°; C2-O3-C4-C5 -135°; O3-C4-C5-N6 73°; C4-C5-N6-H29 -66°; O3-C4-C7-C8 -169°; C1 on C2 axial; O3 on C2 equatorial | 3.98
- 3: C1-C2-O3-C4 58°; C2-O3-C4-C5 -116°; O3-C4-C5-N6 -59°; C4-C5-N6-H29 56°; O3-C4-C7-C8 -170°; C1 on C2 equatorial; O3 on C2 axial | 5.29
- 4: C1-C2-O3-C4 56°; C2-O3-C4-C5 -102°; O3-C4-C5-N6 -178°; C4-C5-N6-H29 67°; O3-C4-C7-C8 64°; C1 on C2 axial; O3 on C2 equatorial | 5.40

CC1(O[C@H](CN)[C@@H](c2cn[nH]c2)[C@H](O)OC#N)CCOCC1

- 1: C1-C2-O3-C4 63°; C2-O3-C4-C5 -101°; O3-C4-C5-N6 -49°; C4-C5-N6-H29 50°; O3-C4-C7-C8 -63°; C1 on C2 axial; O3 on C2 equatorial; hydrogen bond O14-H···N6 1.71 Å | 0.00
- 2: C1-C2-O3-C4 -64°; C2-O3-C4-C5 -94°; O3-C4-C5-N6 -53°; C4-C5-N6-H29 -72°; O3-C4-C7-C8 -179°; C1 on C2 axial; O3 on C2 equatorial; hydrogen bond O14-H···O3 1.80 Å | 1.08
- 3: C1-C2-O3-C4 -36°; C2-O3-C4-C5 -72°; O3-C4-C5-N6 99°; C4-C5-N6-H29 -88°; O3-C4-C7-C8 -174°; C1 on C2 axial; O3 on C2 equatorial; hydrogen bond O14-H···O3 1.77 Å | 3.91
- 4: C1-C2-O3-C4 51°; C2-O3-C4-C5 -96°; O3-C4-C5-N6 128°; C4-C5-N6-H29 149°; O3-C4-C7-C8 176°; C1 on C2 axial; O3 on C2 equatorial | 8.08